Relaxed molecules: calculated positions (Å); atoms in no particular order

atom x y z
H1 1.16 -0.20 -1.20
C2 0.65 -0.25 0.86
H3 1.23 0.59 1.23
H4 -0.04 1.14 -4.07
H5 -1.56 0.16 -2.63
H6 -0.29 -1.13 -0.83
C7 -0.59 1.00 -0.91
H8 -0.27 -2.07 1.41
F9 1.41 -0.13 3.49
O10 0.20 1.14 -3.14
H11 -1.63 1.92 -2.55
C12 0.31 -1.21 1.71
F13 -0.40 -1.21 3.94
H14 -1.49 1.00 -0.30
C15 -0.99 1.05 -2.37
F16 1.40 -2.28 3.48
C17 0.26 -0.23 -0.58
H18 -0.04 1.91 -0.67
C19 0.69 -1.20 3.15

SMILES: OCCC/C=C/C(F)(F)F

atom x y z
F1 2.43 1.30 -2.27
C2 0.86 1.65 -0.54
H3 -1.52 0.25 -0.18
C4 0.61 0.16 -0.40
H5 0.80 2.14 0.43
F6 3.17 1.59 -0.24
Cl7 -0.37 2.44 -1.57
C8 -2.14 -2.00 1.27
C9 -0.66 -0.17 0.35
H10 -3.01 -1.62 0.73
H11 2.35 3.04 -1.32
H12 -0.86 -2.15 -0.45
C13 -0.86 -1.67 0.53
H14 -0.64 0.31 1.33
H15 -2.27 -3.07 1.40
C16 2.22 1.98 -1.12
H17 0.00 -2.08 1.07
H18 0.59 -0.28 -1.40
H19 1.47 -0.26 0.12
H20 -2.15 -1.54 2.26

SMILES: CCCC[C@H](Cl)C(F)F

atom x y z
F1 2.63 0.31 -1.53
H2 -2.59 2.54 -1.09
O3 -2.19 2.06 0.83
H4 1.03 0.41 0.39
H5 0.45 -2.13 -1.25
H6 -0.86 2.36 -0.73
C7 -0.56 -0.97 0.98
C8 1.12 -1.37 -0.89
C9 -1.28 1.37 1.66
C10 1.80 -0.63 -1.99
F11 0.92 -0.02 -2.79
C12 -1.43 -0.12 1.54
C13 -1.86 1.95 -0.54
C14 0.73 -0.62 0.36
H15 -2.36 -0.52 1.93
H16 2.86 -1.24 0.48
C17 1.86 -1.62 0.39
H18 1.67 -2.57 0.88
F19 2.53 -1.45 -2.76
H20 -0.82 -2.02 0.95
H21 -1.51 1.68 2.67
H22 -1.89 0.92 -0.89
H23 -0.26 1.68 1.43

SMILES: COC/C=C\[C@H]1C[C@@H]1C(F)(F)F

atom x y z
H1 -1.22 1.22 -2.80
H2 -2.07 0.19 0.00
H3 4.29 -1.95 0.31
C4 1.97 -0.27 0.07
H5 4.36 -0.07 2.95
H6 3.34 1.23 2.33
H7 1.02 0.73 -2.20
C8 0.68 -0.02 -0.21
P9 2.50 -0.95 1.67
C10 3.80 0.28 2.08
C11 -3.46 0.92 -1.37
C12 0.24 0.53 -1.47
C13 -1.04 0.81 -1.82
B14 -4.69 0.70 -0.45
H15 -6.02 1.40 -1.70
O16 -4.51 0.17 0.79
H17 2.98 -3.10 0.64
H18 -0.06 -0.24 0.55
H19 -3.58 1.35 -2.37
H20 4.15 -2.71 1.90
H21 4.50 0.42 1.25
H22 -5.34 0.08 1.26
O23 -5.97 1.03 -0.82
C24 -2.21 0.61 -0.98
H25 2.73 -0.06 -0.68
C26 3.59 -2.30 1.06

SMILES: CP(C)/C=C/C=C\C=C\B(O)O

atom x y z
H1 -0.97 1.45 0.07
C2 -0.36 0.77 -0.48
C3 -0.37 -0.47 2.21
F4 -1.67 -0.41 1.98
C5 0.02 0.85 -1.88
C6 0.24 -0.35 -0.02
O7 0.95 -0.99 -0.98
C8 0.79 -0.23 -2.08
F9 1.42 -0.69 -3.14
O10 0.31 -1.01 1.16
F11 0.05 0.75 2.50
H12 -0.25 1.60 -2.60
F13 -0.16 -1.25 3.25

SMILES: Fc1ccc(OC(F)(F)F)o1

atom x y z
H1 -1.98 -2.24 -1.38
H2 -0.32 0.35 -1.57
H3 2.01 0.37 -0.71
H4 2.63 2.22 0.67
F5 0.51 -1.48 -1.53
H6 -3.13 -1.69 -0.16
H7 2.12 1.32 2.11
C8 -2.31 -1.38 -0.80
C9 1.17 0.18 -0.03
C10 -1.15 -0.82 0.03
O11 0.74 1.38 0.57
H12 -1.48 0.04 0.61
H13 1.38 2.89 1.75
C14 1.78 1.98 1.31
C15 0.01 -0.38 -0.83
H16 1.49 -0.55 0.72
H17 -2.68 -0.62 -1.49
H18 -0.79 -1.58 0.73

SMILES: CC[C@H](F)COC

atom x y z
H1 2.00 0.35 1.54
H2 -0.36 -2.40 -3.76
H3 2.24 1.82 0.61
C4 -0.28 -0.51 0.18
H5 0.78 0.66 3.60
H6 -0.40 2.08 3.77
C7 -1.10 -1.97 -3.09
C8 0.55 1.87 1.90
H9 -1.82 -2.73 -2.80
O10 -2.30 -0.81 -1.07
H11 -0.97 -0.11 0.92
O12 -0.36 -1.52 -1.95
C13 1.48 1.14 0.99
C14 0.29 1.52 3.16
H15 -1.61 -1.14 -3.56
H16 0.04 2.74 1.48
H17 1.47 0.07 -0.90
Cl18 0.49 -1.93 0.95
C19 -1.11 -0.97 -1.00
H20 0.23 1.32 -0.76
C21 0.75 0.53 -0.21

SMILES: C=CCC[C@H](Cl)C(=O)OC

atom x y z
H1 -0.56 0.28 0.42
O2 -0.14 -1.05 -1.86
H3 -4.66 2.19 -0.38
H4 2.25 -0.51 3.70
C5 1.53 -2.27 0.42
H6 -4.29 0.68 -1.25
C7 -2.62 1.61 -0.32
C8 0.47 0.16 -1.48
H9 -1.03 -0.84 -2.16
H10 1.26 -3.96 1.72
O11 -1.67 1.06 -1.11
N12 1.75 -2.30 2.82
H13 2.34 0.78 1.60
C14 2.10 -0.27 1.57
H15 1.31 -2.82 -0.48
C16 -0.39 0.89 -0.46
C17 2.05 -1.00 2.76
C18 -3.94 1.69 -1.02
H19 -0.31 2.47 0.57
O20 -2.39 1.99 0.80
H21 2.37 -0.74 -1.70
C22 1.50 -2.91 1.66
C23 1.84 -0.91 0.37
H24 0.58 0.83 -2.34
C25 1.86 -0.16 -0.93
O26 0.20 2.10 -0.16
H27 2.40 0.78 -0.80
H28 -3.83 2.22 -1.96

SMILES: CC(=O)O[C@H](O)[C@H](O)Cc1ccncc1